Conformers, calculated (gas phase, atoms numbered as in the SMILES, hydrogens last, from a machine-learned potential, ±0.1 kcal/mol)

OC[C@@]1(B(O)O)CC[C@H](CO[C@H]2Cc3ccccc3N2)C1

| conformer | shape | energy above the lowest (kcal/mol) |
| --- | --- | --- |
| 1 | H22-O1-C2-C3 -69°; O1-C2-C3-B4 -56°; C2-C3-B4-O5 30°; C3-B4-O5-H25 -1°; C3-B4-O6-H26 -178°; hydrogen bond O5-H···O1 1.90 Å | 0.00 |
| 2 | H22-O1-C2-C3 -177°; O1-C2-C3-B4 -58°; C2-C3-B4-O5 -153°; C3-B4-O5-H25 -176°; C3-B4-O6-H26 1°; hydrogen bond O6-H···O1 1.90 Å | 0.17 |
| 3 | H22-O1-C2-C3 -48°; O1-C2-C3-B4 67°; C2-C3-B4-O5 116°; C3-B4-O5-H25 178°; C3-B4-O6-H26 177°; hydrogen bond O1-H···O6 2.05 Å | 2.41 |
| 4 | H22-O1-C2-C3 -173°; O1-C2-C3-B4 65°; C2-C3-B4-O5 121°; C3-B4-O5-H25 13°; C3-B4-O6-H26 6°; hydrogen bond O6-H···O1 1.98 Å | 2.64 |
| 5 | H22-O1-C2-C3 -55°; O1-C2-C3-B4 -54°; C2-C3-B4-O5 115°; C3-B4-O5-H25 177°; C3-B4-O6-H26 177° | 3.18 |

OC[C@@]1(Br)C[C@@H]2NCC[C@@]21NO

| conformer | shape | energy above the lowest (kcal/mol) |
| --- | --- | --- |
| 1 | H13-O1-C2-C3 -67°; O1-C2-C3-Br4 -177°; C9-C10-N11-O12 55°; C10-N11-O12-H25 126° | 0.00 |
| 2 | H13-O1-C2-C3 -50°; O1-C2-C3-Br4 65°; C9-C10-N11-O12 157°; C10-N11-O12-H25 102°; hydrogen bond O12-H···O1 2.01 Å | 0.69 |
| 3 | H13-O1-C2-C3 83°; O1-C2-C3-Br4 -175°; C9-C10-N11-O12 -71°; C10-N11-O12-H25 122°; hydrogen bond N11-H···O1 2.10 Å | 1.12 |
| 4 | H13-O1-C2-C3 175°; O1-C2-C3-Br4 -173°; C9-C10-N11-O12 -71°; C10-N11-O12-H25 120°; hydrogen bond N11-H···O1 2.10 Å | 1.99 |
| 5 | H13-O1-C2-C3 -70°; O1-C2-C3-Br4 -175°; C9-C10-N11-O12 -61°; C10-N11-O12-H25 49° | 2.10 |

OC[C@@]1(Br)C[C@@H]2NCC[C@]21NO

| conformer | shape | energy above the lowest (kcal/mol) |
| --- | --- | --- |
| 1 | H13-O1-C2-C3 -58°; O1-C2-C3-Br4 66°; C9-C10-N11-O12 58°; C10-N11-O12-H25 106° | 0.00 |
| 2 | H13-O1-C2-C3 60°; O1-C2-C3-Br4 -65°; C9-C10-N11-O12 59°; C10-N11-O12-H25 106° | 0.18 |
| 3 | H13-O1-C2-C3 -59°; O1-C2-C3-Br4 66°; C9-C10-N11-O12 64°; C10-N11-O12-H25 104° | 2.07 |
| 4 | H13-O1-C2-C3 61°; O1-C2-C3-Br4 -65°; C9-C10-N11-O12 64°; C10-N11-O12-H25 104° | 2.16 |
| 5 | H13-O1-C2-C3 176°; O1-C2-C3-Br4 -177°; C9-C10-N11-O12 59°; C10-N11-O12-H25 106° | 3.10 |